# Computed binding of pairs of molecules (isolated molecules, best geometry found, against the relaxed molecules far apart, ±0.004 eV)

| pair | binding energy (eV) | closest contact |
| --- | --- | --- |
| [SiH3]C1C=C1 with c1ccoc1 (furan) | 0.152 | H···O 2.62 Å |
| [Br-] (bromide) with CC(C)(C)C (neopentane) | 0.304 | Br···H 2.94 Å |
| CCS(=O)(=O)O with C#C (acetylene) | 0.273 | H···C 2.21 Å |
| N/C=N/CN with F (hydrogen fluoride) | 0.681 | N···H 1.60 Å |
| COCP with c1cc[nH]c1 (pyrrole) | 0.274 | O···H 1.96 Å |
| O=C(CO)C[SiH3] with C=C (ethylene) | 0.153 | O···H 2.55 Å |
| C#C[Si](C)(C)C with CC(N)=O (acetamide) | 0.226 | H···O 2.33 Å |
| C[O-] (methoxide) with C=C (ethylene) | 0.409 | O···H 1.86 Å |